Calculated geometry (isolated molecules, Å, at the energy minimum)

33
C10H13N7O3
H 3.416 -1.538 -1.959
H -3.437 -0.707 2.213
N 2.073 3.356 1.330
H -2.452 -2.365 3.847
H 2.231 -2.502 -1.358
C -2.025 -0.731 0.052
C 0.278 -0.336 -0.499
H 2.515 3.859 2.077
C 0.652 -0.676 0.792
C 1.564 -0.974 -2.523
H -4.177 0.150 -1.694
H -3.813 -1.625 0.081
C 0.822 3.462 0.850
N 1.258 0.010 -1.471
C 2.204 0.966 -1.245
H -1.359 -0.105 -1.877
O 3.253 1.016 -1.864
O -3.675 -0.664 -1.614
N 0.645 2.611 -0.137
C -1.066 -0.368 -0.874
N -2.707 -1.413 2.243
H -0.044 -1.252 2.751
H 0.096 4.156 1.237
C 1.862 2.001 -0.223
H 1.937 -0.420 -3.379
H 0.623 -1.452 -2.784
N -3.415 -0.742 -0.222
H 1.696 -0.658 1.072
C -0.319 -1.013 1.736
N 2.531 -1.980 -2.171
C -1.653 -1.035 1.373
O -2.276 -1.455 3.596
N 2.764 2.424 0.646

Structure: NCN(C(=O)c1nc[nH]n1)c1ccc(NO)c(NO)c1

36
C10H15BrN6O3S
C -2.146 2.349 1.415
H 0.426 -3.285 -1.845
H -1.361 -1.889 -0.778
H 0.095 -0.734 0.804
H 4.602 -3.018 2.234
N 2.697 -1.270 0.651
H -2.913 -0.310 -1.704
C 2.390 -0.825 -0.713
C -0.009 -0.315 -0.196
C 1.336 0.268 -0.627
H -3.638 0.955 -0.931
O 3.889 -2.373 2.185
H 1.243 0.720 -1.615
C 3.692 -2.153 0.865
H 2.652 -2.569 -1.676
C -1.086 1.328 1.149
N -3.249 2.556 0.754
N 1.921 -1.875 -1.587
H -0.976 1.077 -2.095
H 2.276 -0.825 1.449
C -0.430 -1.442 -1.129
S -1.972 3.313 2.831
C 0.676 -2.490 -1.146
H 3.308 -0.436 -1.151
O 4.336 -2.703 -0.004
C -1.676 1.256 -1.282
N -1.015 0.743 -0.064
N -2.949 0.695 -1.624
H -0.579 -1.076 -2.147
C -3.484 3.996 2.397
H 0.759 -2.939 -0.147
O -0.340 1.058 2.088
N -4.038 3.519 1.321
Br -4.287 5.326 3.417
H 1.645 1.040 0.079
H -1.794 2.329 -1.177

Structure: NCN(C(=O)c1nnc(Br)s1)[C@H]1CCN[C@H](NC(=O)O)C1

36
C10H15BrN6O3S
H -1.199 1.465 -3.328
N 0.949 -2.347 -2.480
C -0.001 -1.362 -2.023
C -1.117 0.697 -2.562
C 0.668 -3.096 -3.570
C -0.739 1.316 -1.226
H 1.568 1.490 0.391
H -2.102 0.218 -2.465
H 1.439 -4.350 -4.703
H 0.191 1.877 -1.342
H 1.430 -0.405 -0.773
H -0.334 -0.646 -3.870
N -0.085 -0.254 -2.969
N 0.108 1.687 5.360
H 1.131 2.081 1.988
C 0.433 -0.837 -0.665
H -1.519 2.002 -0.892
H 1.916 -2.246 -2.226
H -1.531 -0.270 -0.048
C -0.564 0.212 -0.188
C 1.167 1.193 1.359
H 2.966 0.315 1.701
H -0.967 -1.874 -1.929
S -2.254 1.845 4.369
O -2.399 0.751 1.739
Br -1.629 2.565 7.343
H 0.497 -1.653 0.053
H 1.880 0.116 2.906
C -1.214 0.933 2.003
N 1.992 0.132 1.899
N 0.220 1.305 4.051
N -0.204 0.754 1.126
O 1.731 -3.846 -3.936
O -0.396 -3.119 -4.149
C -1.121 1.999 5.646
C -0.913 1.348 3.410

Structure: NCN(C(=O)c1nnc(Br)s1)[C@H]1CCN[C@@H](NC(=O)O)C1

33
C10H13N7OS2
S 0.473 1.291 -0.787
H 3.592 1.628 4.034
H 1.625 3.366 0.694
N -0.463 -0.530 0.772
C -1.745 -1.231 -4.988
C 2.752 2.312 2.194
C -0.391 -0.174 -0.477
C 2.003 0.286 3.614
N -1.860 -1.234 -3.643
N -3.030 -1.852 -3.333
H 1.999 2.344 4.209
C 1.433 2.646 1.490
H -2.672 -1.814 0.532
C 0.182 0.395 1.562
H -0.922 -0.782 -5.511
N -3.554 -2.213 -4.445
C -1.466 -2.324 -1.001
N -0.989 -0.973 -1.461
N -2.772 -1.848 -5.506
O -0.415 0.442 -3.157
H 2.515 -0.385 2.924
H -1.502 -2.953 -1.883
S 0.222 0.159 3.298
H -3.468 -2.055 -0.911
H 2.108 -0.129 4.617
C 0.730 1.461 0.910
H 3.348 1.658 1.553
C 2.600 1.686 3.577
N -2.707 -2.355 -0.319
C -1.021 -0.516 -2.732
H -0.681 -2.673 -0.338
H 0.761 3.131 2.203
H 3.316 3.239 2.309

Structure: NCN(C(=O)n1cnnn1)c1nc2c(s1)CCCCS2

27
C8H11N7O
H 2.613 0.511 -0.393
H 2.412 -1.662 -0.280
H 0.562 -1.810 -1.698
C -1.439 1.217 2.502
C -0.539 1.565 -2.837
N -2.125 0.286 3.151
C -1.720 -0.970 2.911
H -1.465 1.768 -4.445
N 0.869 1.012 -1.331
H 1.480 -2.393 1.013
C -0.014 -0.213 1.447
N 1.066 -0.396 0.622
C 1.414 -1.740 0.146
H -0.397 -2.317 1.913
H 1.549 1.614 0.523
H -2.264 -1.755 3.420
H -0.402 -2.412 -0.513
N 1.221 0.379 -2.451
N 0.553 -2.342 -0.837
N 0.357 0.720 -3.381
H -0.691 2.340 -0.723
C -0.240 1.771 -1.512
N -0.419 1.045 1.661
C -0.678 -1.287 2.068
C 1.591 0.728 -0.099
O -1.551 2.097 -3.545
H -1.742 2.243 2.668

Structure: NCN(Cn1cc(O)nn1)c1ccncn1

21
C7H10FN3
H -2.497 -1.753 -2.109
H -0.514 -3.178 -2.655
C -0.413 -2.338 -1.984
H 1.683 -2.627 -1.645
N 1.249 2.723 1.631
H 1.871 1.433 0.142
C -1.525 -1.555 -1.682
C 0.940 -0.946 -0.549
F -2.453 0.288 -0.579
H -1.882 1.192 1.448
N -0.952 0.927 1.743
H 0.898 3.403 0.969
C -1.376 -0.481 -0.832
H -1.001 -0.032 2.076
C 1.240 1.420 1.028
N -0.096 0.993 0.602
H 1.662 0.709 1.747
C -0.157 -0.140 -0.235
H 0.607 2.720 2.413
C 0.815 -2.025 -1.420
H 1.902 -0.734 -0.108

Structure: NCN(N)c1ccccc1F